Molecules in contact (computed, gas phase, best geometry found, against the relaxed molecules far apart, from a machine-learned potential, ±0.1 kcal/mol)

pair	binding energy (kcal/mol)	closest contact
CC(N)=O (acetamide) with Fc1ccccc1 (fluorobenzene)	4.4	O···H 2.39 Å
O=C1C[C@@H](Br)N1 with CCl (chloromethane)	5.8	O···H 2.33 Å
C=NCO with C=O (formaldehyde)	7.1	H···O 1.91 Å
C[N+](C)(C)C (tetramethylammonium) with CC=O (acetaldehyde)	13.7	H···O 2.31 Å